Bonds broken and formed (computed, isolated molecules, 298.15 K, bond dissociation enthalpies in kJ/mol, ±3 kJ/mol):

CC(=O)OC1CC(=O)N([N+](=O)[O-])C1 + ClCl (chlorine) → CC(=O)OC1CC(=O)N([N+](=O)[O-])C1Cl + Cl (hydrogen chloride); broken C-H in CC(=O)OC1CC(=O)N([N+](=O)[O-])C1 400, Cl-Cl in ClCl (chlorine) 242; formed C-Cl in CC(=O)OC1CC(=O)N([N+](=O)[O-])C1Cl 330, H-Cl in Cl (hydrogen chloride) 431; ΔH 642 - 761 = -119 kJ/mol

CC(=O)OC1CC(=O)N(c2ccccc2)C1 + C (methane) → CC (ethane) + O=COC1CC(=O)N(c2ccccc2)C1; broken C-C in CC(=O)OC1CC(=O)N(c2ccccc2)C1 399, C-H in C (methane) 438; formed C-C in CC (ethane) 377, C-H in O=COC1CC(=O)N(c2ccccc2)C1 416; ΔH 837 - 793 = 44 kJ/mol